## Calculated reaction enthalpies from bond strengths (gas phase, 298.15 K, bond dissociation enthalpies in kcal/mol, ±0.6 kcal/mol)

CC(=O)CCc1cccc(CO)c1 + hydrogen, [H][H] → benzyl alcohol, OCc1ccccc1 + 2-butanone, CCC(C)=O: ΔH -7.0 kcal/mol
  broken: C-C in CC(=O)CCc1cccc(CO)c1 103.1, H-H in hydrogen, [H][H] 104.1
  formed: C-H in benzyl alcohol, OCc1ccccc1 112.5, C-H in 2-butanone, CCC(C)=O 101.7

CC(=O)CCc1cccc(F)c1 + ammonia, N → CC(=O)CCN + fluorobenzene, Fc1ccccc1: ΔH 10.9 kcal/mol
  broken: C-C in CC(=O)CCc1cccc(F)c1 103.5, N-H in ammonia, N 107.2
  formed: C-N in CC(=O)CCN 86.9, C-H in fluorobenzene, Fc1ccccc1 112.9